Conformers (computed, gas phase, atoms numbered as in the SMILES, hydrogens last, ±0.4 kJ/mol)

N[C@@H]1CCC[C@@H](Nc2ccccc2NC(=O)Nc2ccccc2)S1:

conformer: shape, energy above the lowest (kJ/mol)
1: H25-N1-C2-C3 -178°; C5-C6-N7-C8 -166°; C6-N7-C8-C9 3°; C12-C13-N14-C15 123°; C13-N14-C15-O16 163°, 0.0
2: H25-N1-C2-C3 177°; C5-C6-N7-C8 -168°; C6-N7-C8-C9 76°; C12-C13-N14-C15 130°; C13-N14-C15-O16 3°; N1 on C2 axial; N7 on C6 equatorial; hydrogen bond N7-H···O16 1.98 Å, 1.6
3: H25-N1-C2-C3 -63°; C5-C6-N7-C8 -169°; C6-N7-C8-C9 72°; C12-C13-N14-C15 126°; C13-N14-C15-O16 7°; N1 on C2 axial; N7 on C6 equatorial; hydrogen bond N7-H···O16 2.00 Å, 2.5
4: H25-N1-C2-C3 61°; C5-C6-N7-C8 -56°; C6-N7-C8-C9 -74°; C12-C13-N14-C15 16°; C13-N14-C15-O16 -1°; N1 on C2 axial; N7 on C6 equatorial, 10.3
5: H25-N1-C2-C3 174°; C5-C6-N7-C8 -176°; C6-N7-C8-C9 -122°; C12-C13-N14-C15 -115°; C13-N14-C15-O16 151°, 15.4

N[C@@H]1CCC[C@H](Nc2ccccc2NC(=O)Nc2ccccc2)S1:

1: H25-N1-C2-C3 66°; C5-C6-N7-C8 -167°; C6-N7-C8-C9 129°; C12-C13-N14-C15 -84°; C13-N14-C15-O16 -154°; N1 on C2 equatorial; N7 on C6 equatorial, 0.0
2: H25-N1-C2-C3 -178°; C5-C6-N7-C8 73°; C6-N7-C8-C9 18°; C12-C13-N14-C15 98°; C13-N14-C15-O16 -144°; N1 on C2 equatorial; N7 on C6 equatorial, 12.7
3: H25-N1-C2-C3 -179°; C5-C6-N7-C8 63°; C6-N7-C8-C9 73°; C12-C13-N14-C15 -11°; C13-N14-C15-O16 4°; N1 on C2 equatorial; N7 on C6 equatorial, 22.4
4: H25-N1-C2-C3 62°; C5-C6-N7-C8 77°; C6-N7-C8-C9 2°; C12-C13-N14-C15 -15°; C13-N14-C15-O16 -6°; N1 on C2 equatorial; N7 on C6 equatorial, 25.1
5: H25-N1-C2-C3 62°; C5-C6-N7-C8 75°; C6-N7-C8-C9 6°; C12-C13-N14-C15 12°; C13-N14-C15-O16 2°; N1 on C2 equatorial; N7 on C6 equatorial, 26.0